Electron affinities of radicals, computed (isolated molecules, 298.15 K, from a machine-learned potential, ±0.6 kcal/mol)

| radical | anion | electron affinity (kcal/mol) |
| --- | --- | --- |
| [O]CCC=Cc1cccc(CO)c1 | [O-]CCC=Cc1cccc(CO)c1 | 50.7 |
| [O]Cc1cccc(C=CCCO)c1 | [O-]Cc1cccc(C=CCCO)c1 | 52.8 |
| COc1ccc(N([O])C(=O)O)cc1 | COc1ccc(N([O-])C(=O)O)cc1 | 55.0 |
| [O]B(O)c1ncc(COC=Nc2cc3ccccc3cn2)s1 | [O-]B(O)c1ncc(COC=Nc2cc3ccccc3cn2)s1 | 81.7 |
| [CH2]C(=O)Nc1ccc(NC(C)=O)cc1 | [CH2-]C(=O)Nc1ccc(NC(C)=O)cc1 | 48.5 |
| CC(=O)[N]c1ccc(NC(C)=O)cc1 | CC(=O)[N-]c1ccc(NC(C)=O)cc1 | 64.4 |
| Cc1nc(C([O])=O)c[nH]1 | Cc1nc(C(=O)[O-])c[nH]1 | 74.6 |
| CC1=NC(C(=O)O)=C[N]1 | Cc1nc(C(=O)O)c[n-]1 | 78.4 |